Conformers of NC[C@@H]1N[C@@H]1c1ccc(F)cc1, computed (gas phase, atoms numbered as in the SMILES, hydrogens last, from a machine-learned potential, ±0.1 kcal/mol)

conformer	shape	relative energy (kcal/mol)
1	H13-N1-C2-C3 172°; N1-C2-C3-N4 155°; N4-C5-C6-C7 -175°	0.00
2	H13-N1-C2-C3 64°; N1-C2-C3-N4 -76°; N4-C5-C6-C7 7°	0.23
3	H13-N1-C2-C3 58°; N1-C2-C3-N4 154°; N4-C5-C6-C7 5°	0.61
4	H13-N1-C2-C3 -62°; N1-C2-C3-N4 -73°; N4-C5-C6-C7 5°	0.62
5	H13-N1-C2-C3 72°; N1-C2-C3-N4 160°; N4-C5-C6-C7 -164°	1.63